**Computed isomers (gas phase, 298.15 K)**

C10H13N3SSi (±0.011 eV)

isomer                         ΔH relative to the lowest isomer listed (eV)
C[Si](C)(C)/C=C\c1nncc2csnc12  0.036
C[Si](C)(C)/C=C/c1nncc2csnc12  0.000

C8H14N2O (±0.02 eV)

isomer                  ΔH relative to the lowest isomer listed (eV)
CC(C)(C)C/C(CC#N)=N/O   0.410
N#C[C@@](N)(CO)CC1CCC1  0.028
CN(C)[C@@H](N)Cc1ccco1  0.000

C6H7F3O2S (±0.02 eV)

isomer                                        ΔH relative to the lowest isomer listed (eV)
CS(=O)(=O)[C@@H]1[C@@H]2[C@H]1[C@H]2C(F)(F)F  0.750
CS(=O)(=O)[C@@H]1C=C(C(F)(F)F)C1              0.007
CS(=O)(=O)C1=C[C@@H](C(F)(F)F)C1              0.000